Computed reaction thermochemistry (gas phase, 298.15 K, from a machine-learned potential, ±0.9 kcal/mol):

reaction	heat of reaction (kcal/mol)	ΔG (kcal/mol)
c1ccc(Oc2cc(-c3ccccc3)[nH]n2)cc1 + O[N+](=O)[O-] -> O=[N+]([O-])c1ccc(-c2cc(Oc3ccccc3)n[nH]2)cc1 + O	-29.8	-28.2
c1ccc(Oc2cc(-c3ccccc3)[nH]n2)cc1 + O[N+](=O)[O-] -> O=[N+]([O-])c1cccc(Oc2cc(-c3ccccc3)[nH]n2)c1 + O	-30.8	-29.0
c1ccc(Oc2cc(-c3ccccc3)[nH]n2)cc1 + ClCl -> Clc1ccc(-c2cc(Oc3ccccc3)n[nH]2)cc1 + Cl	-29.0	-28.3
c1ccc(Oc2cc(-c3ccccc3)[nH]n2)cc1 + ClCl -> Clc1c(Oc2ccccc2)n[nH]c1-c1ccccc1 + Cl	-25.2	-24.5
C=CCC(CCSC)N(C)C + OO -> C=CCC(CCS(C)=O)N(C)C + O	-53.1	-51.1
C=CCC(CCSC)N(C)C + [H][H] -> CCCC(CCSC)N(C)C	-28.6	-19.5
C=CCC(CCSC)N(C)C + ClCl -> C=CCC(CCSCCl)N(C)C + Cl	-27.6	-26.9
C=CCC(CCSC)N(C)C + Br -> CSCCC(CCCBr)N(C)C	-17.1	-5.6